**Computed deprotonation enthalpies (isolated molecules, 298.15 K, machine-learned potential, ±2 kJ/mol)**

SCCCCCc1ccccc1

ion formed: atom | deprotonation enthalpy (kJ/mol)
[S-]CCCCCc1ccccc1: S | 1469.7

CN(CO)C(=O)CC1CC1

CN(C[O-])C(=O)CC1CC1: O | 1497.0
CN(CO)C(=O)[CH-]C1CC1: C | 1525.7

COC(C#N)CN(C)C

CO[C-](C#N)CN(C)C: C | 1545.4

CS(=O)(=O)c1cc(C2CC2)cc(C=O)n1

[CH2-]S(=O)(=O)c1cc(C2CC2)cc(C=O)n1: C | 1501.2